Conformers, calculated (gas phase, atoms numbered as in the SMILES, hydrogens last, machine-learned potential, ±0.004 eV)

C=Cn1nncc1CC(=C)/C(=C\c1nc(C=O)ns1)B(O)O

| conformer | shape | energy above the lowest (eV) |
| --- | --- | --- |
| 1 | C1-C2-N3-N4 -5°; C6-C7-C8-C9 -105°; C7-C8-C9-C10 6°; C8-C9-C11-C12 -100°; C11-C12-C13-N14 169° | 0.000 |
| 2 | C1-C2-N3-N4 -22°; C6-C7-C8-C9 -101°; C7-C8-C9-C10 -122°; C8-C9-C11-C12 -98°; C11-C12-C13-N14 -30° | 0.008 |
| 3 | C1-C2-N3-N4 10°; C6-C7-C8-C9 -107°; C7-C8-C9-C10 -147°; C8-C9-C11-C12 -116°; C11-C12-C13-N14 150° | 0.028 |
| 4 | C1-C2-N3-N4 -2°; C6-C7-C8-C9 87°; C7-C8-C9-C10 -120°; C8-C9-C11-C12 94°; C11-C12-C13-N14 -169° | 0.062 |

C=CC[C@H]1C=CCCC1

| conformer | shape | energy above the lowest (eV) |
| --- | --- | --- |
| 1 | C1-C2-C3-C4 -120°; C2-C3-C4-C5 66° | 0.000 |
| 2 | C1-C2-C3-C4 119°; C2-C3-C4-C5 173° | 0.000 |
| 3 | C1-C2-C3-C4 -122°; C2-C3-C4-C5 -61° | 0.015 |
| 4 | C1-C2-C3-C4 -114°; C2-C3-C4-C5 175° | 0.018 |
| 5 | C1-C2-C3-C4 -117°; C2-C3-C4-C5 62° | 0.033 |

CP(C)[C@H]1O[C@H]1F

| conformer | shape | energy above the lowest (eV) |
| --- | --- | --- |
| 1 | C1-P2-C4-O5 -27° | 0.000 |
| 2 | C1-P2-C4-O5 89° | 0.055 |
| 3 | C1-P2-C4-O5 -128° | 0.103 |

CP(C)[C@H]1O[C@@H]1F

| conformer | shape | energy above the lowest (eV) |
| --- | --- | --- |
| 1 | C1-P2-C4-O5 61° | 0.000 |
| 2 | C1-P2-C4-O5 -179° | 0.043 |
| 3 | C1-P2-C4-O5 -62° | 0.088 |

C#CCCC(=O)NCC1CC1

| conformer | shape | energy above the lowest (eV) |
| --- | --- | --- |
| 1 | C2-C3-C4-C5 -67°; C3-C4-C5-O6 -71°; C4-C5-N7-C8 -171°; C5-N7-C8-C9 90°; N7-C8-C9-C10 -150° | 0.000 |
| 2 | C2-C3-C4-C5 -66°; C3-C4-C5-O6 -65°; C4-C5-N7-C8 -169°; C5-N7-C8-C9 92°; N7-C8-C9-C10 82° | 0.003 |
| 3 | C2-C3-C4-C5 178°; C3-C4-C5-O6 -7°; C4-C5-N7-C8 174°; C5-N7-C8-C9 -91°; N7-C8-C9-C10 80° | 0.014 |
| 4 | C2-C3-C4-C5 179°; C3-C4-C5-O6 -4°; C4-C5-N7-C8 173°; C5-N7-C8-C9 -85°; N7-C8-C9-C10 -83° | 0.023 |
| 5 | C2-C3-C4-C5 -179°; C3-C4-C5-O6 -1°; C4-C5-N7-C8 -176°; C5-N7-C8-C9 -164°; N7-C8-C9-C10 -149° | 0.025 |

OB(O)OB(O)c1ncns1

| conformer | shape | energy above the lowest (eV) |
| --- | --- | --- |
| 1 | H12-O1-B2-O3 0°; O1-B2-O3-H13 179°; O1-B2-O4-B5 -178°; B2-O4-B5-O6 -180°; O4-B5-O6-H14 0°; hydrogen bond O3-H···N8 1.80 Å | 0.000 |
| 2 | H12-O1-B2-O3 -180°; O1-B2-O3-H13 -180°; O1-B2-O4-B5 180°; B2-O4-B5-O6 1°; O4-B5-O6-H14 -180°; hydrogen bond O3-H···O6 2.01 Å | 0.090 |
| 3 | H12-O1-B2-O3 0°; O1-B2-O3-H13 0°; O1-B2-O4-B5 0°; B2-O4-B5-O6 0°; O4-B5-O6-H14 0°; hydrogen bond O6-H···O1 2.00 Å | 0.351 |
| 4 | H12-O1-B2-O3 1°; O1-B2-O3-H13 0°; O1-B2-O4-B5 1°; B2-O4-B5-O6 -1°; O4-B5-O6-H14 0°; hydrogen bond O6-H···O1 1.98 Å | 0.352 |
| 5 | H12-O1-B2-O3 -2°; O1-B2-O3-H13 6°; O1-B2-O4-B5 -127°; B2-O4-B5-O6 -163°; O4-B5-O6-H14 -174° | 0.488 |